# Bond dissociation enthalpy by substituent (computed, gas phase, 298.15 K, ±1.8 kJ/mol)

{"substituent": "methyl", "molecule": "CCCCCCC", "product": "[CH2]C + [CH2]CCCC", "bond_dissociation_enthalpy_kj_per_mol": 370}
{"substituent": "methoxycarbonyl", "molecule": "CCCCCCC(=O)OC", "product": "[CH2]C + [CH2]CCCC(=O)OC", "bond_dissociation_enthalpy_kj_per_mol": 369}
{"substituent": "tert-butyl", "molecule": "CCCCCCC(C)(C)C", "product": "[CH2]C + [CH2]CCCC(C)(C)C", "bond_dissociation_enthalpy_kj_per_mol": 370}
{"substituent": "vinyl", "molecule": "C=CCCCCCC", "product": "[CH2]CCCC=C + [CH2]C", "bond_dissociation_enthalpy_kj_per_mol": 370}
{"substituent": "isopropyl", "molecule": "CCCCCCC(C)C", "product": "[CH2]C + [CH2]CCCC(C)C", "bond_dissociation_enthalpy_kj_per_mol": 368}